## Effects of one substituent (calculated, isolated molecules, 298.15 K, ±0.02 eV)

### Bond dissociation enthalpy

| substituent | molecule | product | bond dissociation enthalpy (eV) |
| --- | --- | --- | --- |
| methyl | CCSCC(=O)OC | CC[S] + [CH2]C(=O)OC | 2.992 |
| cyclopropyl | COC(=O)CSCC1CC1 | [CH2]C(=O)OC + [S]CC1CC1 | 2.993 |
| benzyl | COC(=O)CSCCc1ccccc1 | [CH2]C(=O)OC + [S]CCc1ccccc1 | 2.995 |
| methylthio | COC(=O)CSCSC | [CH2]C(=O)OC + CSC[S] | 3.035 |
| amino | COC(=O)CSCN | [CH2]C(=O)OC + NC[S] | 3.036 |
| carbamoyl | COC(=O)CSCC(N)=O | [CH2]C(=O)OC + NC(=O)C[S] | 3.053 |
| bromo | COC(=O)CSCBr | [CH2]C(=O)OC + [S]CBr | 3.065 |
| acetamido | COC(=O)CSCNC(C)=O | [CH2]C(=O)OC + CC(=O)NC[S] | 3.079 |

| substituent | molecule | product | bond dissociation enthalpy (eV) |
| --- | --- | --- | --- |
| 2-furyl | C=CCC(O)(OC)c1ccco1 | C=CC[C](O)c1ccco1 + C[O] | 3.334 |
| 2-thienyl | C=CCC(O)(OC)c1cccs1 | C=CC[C](O)c1cccs1 + C[O] | 3.353 |
| 4-nitrophenyl | C=CCC(O)(OC)c1ccc([N+](=O)[O-])cc1 | C=CC[C](O)c1ccc([N+](=O)[O-])cc1 + C[O] | 3.402 |
| dimethylamino | C=CCC(O)(OC)N(C)C | C=CC[C](O)N(C)C + C[O] | 3.884 |
| methyl | C=CCC(C)(O)OC | C=CC[C](C)O + C[O] | 3.886 |
| H | C=CCC(O)OC | C=CC[CH]O + C[O] | 3.933 |
| methoxy | C=CCC(O)(OC)OC | C=CC[C](O)OC + C[O] | 4.069 |

### Proton affinity

| substituent | molecule | product | proton affinity (eV) |
| --- | --- | --- | --- |
| fluoro | Oc1c[nH]c(F)n1 | Oc1c[nH]c(F)[nH+]1 | 9.193 |
| chloro | Oc1c[nH]c(Cl)n1 | Oc1c[nH]c(Cl)[nH+]1 | 9.382 |
| ethynyl | C#Cc1nc(O)c[nH]1 | C#Cc1[nH]cc(O)[nH+]1 | 9.608 |
| H | Oc1c[nH]cn1 | Oc1c[nH]c[nH+]1 | 9.619 |
| methoxy | COc1nc(O)c[nH]1 | COc1[nH]cc(O)[nH+]1 | 9.647 |
| methylthio | CSc1nc(O)c[nH]1 | CSc1[nH]cc(O)[nH+]1 | 9.734 |
| ethyl | CCc1nc(O)c[nH]1 | CCc1[nH]cc(O)[nH+]1 | 9.885 |
| aminomethyl | NCc1nc(O)c[nH]1 | NCc1[nH]cc(O)[nH+]1 | 9.949 |